## Heats of reaction (calculated, gas phase, 298.15 K, machine-learned potential, ±0.03 eV)

| reaction | ΔH (eV) | ΔG (eV) | log10 K |
| --- | --- | --- | --- |
| CC(=O)c1cc2ccc(O)cc2o1 + C#N ⇌ CC(O)(C#N)c1cc2ccc(O)cc2o1 | -0.287 | 0.217 | -3.7 |
| CC(=O)c1cc2ccc(O)cc2o1 + ClCl ⇌ O=C(CCl)c1cc2ccc(O)cc2o1 + Cl | -1.024 | -0.991 | 16.8 |
| CC(=O)c1cc2ccc(O)cc2o1 + CO ⇌ COC(C)(O)c1cc2ccc(O)cc2o1 | -0.285 | 0.294 | -5.0 |
| CC(=O)c1cc2ccc(O)cc2o1 + O[N+](=O)[O-] ⇌ CC(=O)c1cc2cc([N+](=O)[O-])c(O)cc2o1 + O | -1.419 | -1.331 | 22.5 |